Effects of one substituent, calculated (gas phase, 298.15 K, machine-learned potential, ±0.02 eV)

Bond dissociation enthalpy

substituent,molecule,product,bond dissociation enthalpy (eV)
dimethylamino,CN(C)c1cocc1C#N,CN(C)c1[c]occ1C#N + [H],5.064
cyclopropyl,N#Cc1cocc1C1CC1,N#Cc1co[c]c1C1CC1 + [H],5.238
aminomethyl,N#Cc1cocc1CN,N#Cc1co[c]c1CN + [H],5.244
H,N#Cc1ccoc1,N#Cc1c[c]oc1 + [H],5.245
formyl,N#Cc1cocc1C=O,N#Cc1co[c]c1C=O + [H],5.267
acetyl,CC(=O)c1cocc1C#N,CC(=O)c1[c]occ1C#N + [H],5.272
methylthio,CSc1cocc1C#N,CSc1[c]occ1C#N + [H],5.275
carboxy,N#Cc1cocc1C(=O)O,N#Cc1co[c]c1C(=O)O + [H],5.294
cyano,N#Cc1cocc1C#N,N#Cc1[c]occ1C#N + [H],5.303
bromo,N#Cc1cocc1Br,N#Cc1co[c]c1Br + [H],5.311
hydroxy,N#Cc1cocc1O,N#Cc1co[c]c1O + [H],5.321
methylsulfonyl,CS(=O)(=O)c1cocc1C#N,CS(=O)(=O)c1[c]occ1C#N + [H],5.344

substituent,molecule,product,bond dissociation enthalpy (eV)
isopropyl,C=CCC(N)CC(C)C,C=CCC([NH])CC(C)C + [H],4.348
ethyl,C=CCC(N)CCC,C=CCC([NH])CCC + [H],4.359
methoxy,C=CCC(N)COC,C=CCC([NH])COC + [H],4.360
cyclopropyl,C=CCC(N)CC1CC1,C=CCC([NH])CC1CC1 + [H],4.363
methylthio,C=CCC(N)CSC,C=CCC([NH])CSC + [H],4.369
vinyl,C=CCC(N)CC=C,C=CCC([NH])CC=C + [H],4.370
carbamoyl,C=CCC(N)CC(N)=O,C=CCC([NH])CC(N)=O + [H],4.389
formyl,C=CCC(N)CC=O,C=CCC([NH])CC=O + [H],4.391
hydroxy,C=CCC(N)CO,C=CCC([NH])CO + [H],4.398
bromo,C=CCC(N)CBr,C=CCC([NH])CBr + [H],4.405
acetyl,C=CCC(N)CC(C)=O,C=CCC([NH])CC(C)=O + [H],4.410
trifluoromethyl,C=CCC(N)CC(F)(F)F,C=CCC([NH])CC(F)(F)F + [H],4.418

Hydration of the carbonyl group with O

substituent,molecule,product,reaction enthalpy (eV)
trifluoromethoxy,NCCC(=O)CC(O)OC(F)(F)F,NCCC(O)(O)CC(O)OC(F)(F)F,-0.350
methylthio,CSC(O)CC(=O)CCN,CSC(O)CC(O)(O)CCN,-0.304
H,NCCC(=O)CCO,NCCC(O)(O)CCO,-0.245
cyclobutyl,NCCC(=O)CC(O)C1CCC1,NCCC(O)(O)CC(O)C1CCC1,-0.237
4-cyanophenyl,N#Cc1ccc(C(O)CC(=O)CCN)cc1,N#Cc1ccc(C(O)CC(O)(O)CCN)cc1,-0.159
benzyl,NCCC(=O)CC(O)Cc1ccccc1,NCCC(O)(O)CC(O)Cc1ccccc1,-0.114